## Bond dissociation enthalpies, computed (gas phase, 298.15 K, from a machine-learned potential, ±0.5 kcal/mol)

### O=C(O)CC(Cl)CC(F)(F)F

{"bond": "C-O", "radicals_formed": "O=[C]CC(Cl)CC(F)(F)F + hydroxyl radical ([OH])", "bond_dissociation_enthalpy_kcal_per_mol": 110.1}
{"bond": "C-C", "radicals_formed": "O=[C]O + [CH2]C(Cl)CC(F)(F)F", "bond_dissociation_enthalpy_kcal_per_mol": 91.1}
{"bond": "C-C", "radicals_formed": "[CH2]C(=O)O + FC(F)(F)C[CH]Cl", "bond_dissociation_enthalpy_kcal_per_mol": 82.8}
{"bond": "C-Cl", "radicals_formed": "O=C(O)C[CH]CC(F)(F)F + chlorine atom ([Cl])", "bond_dissociation_enthalpy_kcal_per_mol": 82.0}
{"bond": "C-C", "radicals_formed": "O=C(O)C[CH]Cl + [CH2]C(F)(F)F", "bond_dissociation_enthalpy_kcal_per_mol": 88.7}
{"bond": "C-C", "radicals_formed": "[CH2]C(Cl)CC(=O)O + F[C](F)F", "bond_dissociation_enthalpy_kcal_per_mol": 98.3}
{"bond": "C-F", "radicals_formed": "O=C(O)CC(Cl)C[C](F)F + fluorine atom ([F])", "bond_dissociation_enthalpy_kcal_per_mol": 126.1}
{"bond": "O-H", "radicals_formed": "[O]C(=O)CC(Cl)CC(F)(F)F + hydrogen atom ([H])", "bond_dissociation_enthalpy_kcal_per_mol": 110.8}
{"bond": "C-H", "radicals_formed": "O=C(O)[CH]C(Cl)CC(F)(F)F + hydrogen atom ([H])", "bond_dissociation_enthalpy_kcal_per_mol": 95.0}
{"bond": "C-H", "radicals_formed": "O=C(O)C[C](Cl)CC(F)(F)F + hydrogen atom ([H])", "bond_dissociation_enthalpy_kcal_per_mol": 95.7}
{"bond": "C-H", "radicals_formed": "O=C(O)CC(Cl)[CH]C(F)(F)F + hydrogen atom ([H])", "bond_dissociation_enthalpy_kcal_per_mol": 102.1}

### CC(=O)CCC(COC(C)=O)Cc1ccccc1

{"bond": "C-C", "radicals_formed": "methyl radical ([CH3]) + CC(=O)OCC(CC[C]=O)Cc1ccccc1", "bond_dissociation_enthalpy_kcal_per_mol": 85.7}
{"bond": "C-C", "radicals_formed": "acetyl radical (C[C]=O) + [CH2]CC(COC(C)=O)Cc1ccccc1", "bond_dissociation_enthalpy_kcal_per_mol": 84.6}
{"bond": "C-C", "radicals_formed": "[CH2]C(C)=O + [CH2]C(COC(C)=O)Cc1ccccc1", "bond_dissociation_enthalpy_kcal_per_mol": 85.3}
{"bond": "C-C", "radicals_formed": "[CH2]CC(C)=O + CC(=O)OC[CH]Cc1ccccc1", "bond_dissociation_enthalpy_kcal_per_mol": 89.5}
{"bond": "C-C", "radicals_formed": "CC(=O)CC[CH]Cc1ccccc1 + [CH2]OC(C)=O", "bond_dissociation_enthalpy_kcal_per_mol": 88.8}
{"bond": "C-O", "radicals_formed": "[CH2]C(CCC(C)=O)Cc1ccccc1 + CC([O])=O", "bond_dissociation_enthalpy_kcal_per_mol": 90.6}
{"bond": "C-O", "radicals_formed": "CC(=O)CCC(C[O])Cc1ccccc1 + acetyl radical (C[C]=O)", "bond_dissociation_enthalpy_kcal_per_mol": 100.2}
{"bond": "C-C", "radicals_formed": "CC(=O)CCC(CO[C]=O)Cc1ccccc1 + methyl radical ([CH3])", "bond_dissociation_enthalpy_kcal_per_mol": 94.6}
{"bond": "C-C", "radicals_formed": "CC(=O)CC[CH]COC(C)=O + benzyl radical ([CH2]c1ccccc1)", "bond_dissociation_enthalpy_kcal_per_mol": 77.1}
{"bond": "C-C", "radicals_formed": "[CH2]C(CCC(C)=O)COC(C)=O + phenyl radical ([c]1ccccc1)", "bond_dissociation_enthalpy_kcal_per_mol": 104.6}
{"bond": "C-H", "radicals_formed": "[CH2]C(=O)CCC(COC(C)=O)Cc1ccccc1 + hydrogen atom ([H])", "bond_dissociation_enthalpy_kcal_per_mol": 96.5}
{"bond": "C-H", "radicals_formed": "CC(=O)[CH]CC(COC(C)=O)Cc1ccccc1 + hydrogen atom ([H])", "bond_dissociation_enthalpy_kcal_per_mol": 90.5}
{"bond": "C-H", "radicals_formed": "CC(=O)C[CH]C(COC(C)=O)Cc1ccccc1 + hydrogen atom ([H])", "bond_dissociation_enthalpy_kcal_per_mol": 98.2}
{"bond": "C-H", "radicals_formed": "CC(=O)CC[C](COC(C)=O)Cc1ccccc1 + hydrogen atom ([H])", "bond_dissociation_enthalpy_kcal_per_mol": 97.7}
{"bond": "C-H", "radicals_formed": "CC(=O)CCC([CH]OC(C)=O)Cc1ccccc1 + hydrogen atom ([H])", "bond_dissociation_enthalpy_kcal_per_mol": 97.4}
{"bond": "C-H", "radicals_formed": "[CH2]C(=O)OCC(CCC(C)=O)Cc1ccccc1 + hydrogen atom ([H])", "bond_dissociation_enthalpy_kcal_per_mol": 99.3}
{"bond": "C-H", "radicals_formed": "CC(=O)CCC([CH]c1ccccc1)COC(C)=O + hydrogen atom ([H])", "bond_dissociation_enthalpy_kcal_per_mol": 88.1}
{"bond": "C-H", "radicals_formed": "CC(=O)CCC(COC(C)=O)Cc1[c]cccc1 + hydrogen atom ([H])", "bond_dissociation_enthalpy_kcal_per_mol": 112.3}
{"bond": "C-H", "radicals_formed": "CC(=O)CCC(COC(C)=O)Cc1c[c]ccc1 + hydrogen atom ([H])", "bond_dissociation_enthalpy_kcal_per_mol": 112.5}
{"bond": "C-H", "radicals_formed": "CC(=O)CCC(COC(C)=O)Cc1cc[c]cc1 + hydrogen atom ([H])", "bond_dissociation_enthalpy_kcal_per_mol": 112.9}

### COC(=O)c1cccc(C=CCOC(C)=O)c1

{"bond": "C-O", "radicals_formed": "methyl radical ([CH3]) + CC(=O)OCC=Cc1cccc(C([O])=O)c1", "bond_dissociation_enthalpy_kcal_per_mol": 87.7}
{"bond": "C-O", "radicals_formed": "methoxy radical (C[O]) + CC(=O)OCC=Cc1cccc([C]=O)c1", "bond_dissociation_enthalpy_kcal_per_mol": 100.7}
{"bond": "C-C", "radicals_formed": "CO[C]=O + CC(=O)OCC=Cc1c[c]ccc1", "bond_dissociation_enthalpy_kcal_per_mol": 107.8}
{"bond": "C-C", "radicals_formed": "COC(=O)c1c[c]ccc1 + [CH]=CCOC(C)=O", "bond_dissociation_enthalpy_kcal_per_mol": 117.4}
{"bond": "C-C", "radicals_formed": "[CH]=Cc1cccc(C(=O)OC)c1 + [CH2]OC(C)=O", "bond_dissociation_enthalpy_kcal_per_mol": 100.2}
{"bond": "C-O", "radicals_formed": "[CH2]C=Cc1cccc(C(=O)OC)c1 + CC([O])=O", "bond_dissociation_enthalpy_kcal_per_mol": 69.4}
{"bond": "C-O", "radicals_formed": "COC(=O)c1cccc(C=CC[O])c1 + acetyl radical (C[C]=O)", "bond_dissociation_enthalpy_kcal_per_mol": 99.7}
{"bond": "C-C", "radicals_formed": "COC(=O)c1cccc(C=CCO[C]=O)c1 + methyl radical ([CH3])", "bond_dissociation_enthalpy_kcal_per_mol": 94.1}
{"bond": "C-H", "radicals_formed": "[CH2]OC(=O)c1cccc(C=CCOC(C)=O)c1 + hydrogen atom ([H])", "bond_dissociation_enthalpy_kcal_per_mol": 99.2}
{"bond": "C-H", "radicals_formed": "COC(=O)c1[c]ccc(C=CCOC(C)=O)c1 + hydrogen atom ([H])", "bond_dissociation_enthalpy_kcal_per_mol": 114.1}
{"bond": "C-H", "radicals_formed": "COC(=O)c1c[c]cc(C=CCOC(C)=O)c1 + hydrogen atom ([H])", "bond_dissociation_enthalpy_kcal_per_mol": 112.9}
{"bond": "C-H", "radicals_formed": "COC(=O)c1cc[c]c(C=CCOC(C)=O)c1 + hydrogen atom ([H])", "bond_dissociation_enthalpy_kcal_per_mol": 112.5}
{"bond": "C-H", "radicals_formed": "COC(=O)c1cccc([C]=CCOC(C)=O)c1 + hydrogen atom ([H])", "bond_dissociation_enthalpy_kcal_per_mol": 104.8}
{"bond": "C-H", "radicals_formed": "COC(=O)c1cccc(C=[C]COC(C)=O)c1 + hydrogen atom ([H])", "bond_dissociation_enthalpy_kcal_per_mol": 109.8}
{"bond": "C-H", "radicals_formed": "COC(=O)c1cccc(C=C[CH]OC(C)=O)c1 + hydrogen atom ([H])", "bond_dissociation_enthalpy_kcal_per_mol": 79.2}
{"bond": "C-H", "radicals_formed": "[CH2]C(=O)OCC=Cc1cccc(C(=O)OC)c1 + hydrogen atom ([H])", "bond_dissociation_enthalpy_kcal_per_mol": 98.8}
{"bond": "C-H", "radicals_formed": "COC(=O)c1[c]c(C=CCOC(C)=O)ccc1 + hydrogen atom ([H])", "bond_dissociation_enthalpy_kcal_per_mol": 113.5}

### CSc1cc(N(C)C)ccc1NC(C)=O

{"bond": "C-S", "radicals_formed": "methyl radical ([CH3]) + CC(=O)Nc1ccc(N(C)C)cc1[S]", "bond_dissociation_enthalpy_kcal_per_mol": 62.5}
{"bond": "C-S", "radicals_formed": "C[S] + CC(=O)Nc1[c]cc(N(C)C)cc1", "bond_dissociation_enthalpy_kcal_per_mol": 88.4}
{"bond": "C-N", "radicals_formed": "CSc1c[c]ccc1NC(C)=O + C[N]C", "bond_dissociation_enthalpy_kcal_per_mol": 94.5}
{"bond": "C-N", "radicals_formed": "C[N]c1ccc(NC(C)=O)c(SC)c1 + methyl radical ([CH3])", "bond_dissociation_enthalpy_kcal_per_mol": 67.9}
{"bond": "C-N", "radicals_formed": "CSc1[c]ccc(N(C)C)c1 + CC([NH])=O", "bond_dissociation_enthalpy_kcal_per_mol": 111.4}
{"bond": "C-N", "radicals_formed": "CSc1cc(N(C)C)ccc1[NH] + acetyl radical (C[C]=O)", "bond_dissociation_enthalpy_kcal_per_mol": 80.1}
{"bond": "C-C", "radicals_formed": "CSc1cc(N(C)C)ccc1N[C]=O + methyl radical ([CH3])", "bond_dissociation_enthalpy_kcal_per_mol": 87.9}
{"bond": "C-H", "radicals_formed": "[CH2]Sc1cc(N(C)C)ccc1NC(C)=O + hydrogen atom ([H])", "bond_dissociation_enthalpy_kcal_per_mol": 94.8}
{"bond": "C-H", "radicals_formed": "CSc1[c]c(N(C)C)ccc1NC(C)=O + hydrogen atom ([H])", "bond_dissociation_enthalpy_kcal_per_mol": 111.7}
{"bond": "C-H", "radicals_formed": "[CH2]N(C)c1ccc(NC(C)=O)c(SC)c1 + hydrogen atom ([H])", "bond_dissociation_enthalpy_kcal_per_mol": 90.0}
{"bond": "C-H", "radicals_formed": "CSc1cc(N(C)C)[c]cc1NC(C)=O + hydrogen atom ([H])", "bond_dissociation_enthalpy_kcal_per_mol": 111.2}
{"bond": "C-H", "radicals_formed": "CSc1cc(N(C)C)c[c]c1NC(C)=O + hydrogen atom ([H])", "bond_dissociation_enthalpy_kcal_per_mol": 112.9}
{"bond": "N-H", "radicals_formed": "CSc1cc(N(C)C)ccc1[N]C(C)=O + hydrogen atom ([H])", "bond_dissociation_enthalpy_kcal_per_mol": 92.5}
{"bond": "C-H", "radicals_formed": "[CH2]C(=O)Nc1ccc(N(C)C)cc1SC + hydrogen atom ([H])", "bond_dissociation_enthalpy_kcal_per_mol": 97.6}

### CC(=O)NCSCS

{"bond": "C-C", "radicals_formed": "methyl radical ([CH3]) + O=[C]NCSCS", "bond_dissociation_enthalpy_kcal_per_mol": 89.4}
{"bond": "C-N", "radicals_formed": "acetyl radical (C[C]=O) + [NH]CSCS", "bond_dissociation_enthalpy_kcal_per_mol": 97.7}
{"bond": "C-N", "radicals_formed": "CC([NH])=O + [CH2]SCS", "bond_dissociation_enthalpy_kcal_per_mol": 91.2}
{"bond": "C-S", "radicals_formed": "[CH2]NC(C)=O + [S]CS", "bond_dissociation_enthalpy_kcal_per_mol": 70.2}
{"bond": "C-S", "radicals_formed": "CC(=O)NC[S] + [CH2]S", "bond_dissociation_enthalpy_kcal_per_mol": 70.3}
{"bond": "C-S", "radicals_formed": "[CH2]SCNC(C)=O + sulfanyl radical ([SH])", "bond_dissociation_enthalpy_kcal_per_mol": 69.1}
{"bond": "C-H", "radicals_formed": "[CH2]C(=O)NCSCS + hydrogen atom ([H])", "bond_dissociation_enthalpy_kcal_per_mol": 98.4}
{"bond": "N-H", "radicals_formed": "CC(=O)[N]CSCS + hydrogen atom ([H])", "bond_dissociation_enthalpy_kcal_per_mol": 107.9}
{"bond": "C-H", "radicals_formed": "CC(=O)N[CH]SCS + hydrogen atom ([H])", "bond_dissociation_enthalpy_kcal_per_mol": 91.8}
{"bond": "C-H", "radicals_formed": "CC(=O)NCS[CH]S + hydrogen atom ([H])", "bond_dissociation_enthalpy_kcal_per_mol": 90.4}
{"bond": "S-H", "radicals_formed": "CC(=O)NCSC[S] + hydrogen atom ([H])", "bond_dissociation_enthalpy_kcal_per_mol": 87.4}

### CC#CCC(O)=CP(C)C

{"bond": "C-C", "radicals_formed": "methyl radical ([CH3]) + [C]#CCC(O)=CP(C)C", "bond_dissociation_enthalpy_kcal_per_mol": 125.8}
{"bond": "C-C", "radicals_formed": "[C]#CC + [CH2]C(O)=CP(C)C", "bond_dissociation_enthalpy_kcal_per_mol": 112.2}
{"bond": "C-C", "radicals_formed": "[CH2]C#CC + CP(C)C=[C]O", "bond_dissociation_enthalpy_kcal_per_mol": 91.3}
{"bond": "C-O", "radicals_formed": "CC#CC[C]=CP(C)C + hydroxyl radical ([OH])", "bond_dissociation_enthalpy_kcal_per_mol": 113.1}
{"bond": "C-P", "radicals_formed": "[CH]=C(O)CC#CC + C[P]C", "bond_dissociation_enthalpy_kcal_per_mol": 90.7}
{"bond": "C-P", "radicals_formed": "CC#CCC(O)=C[P]C + methyl radical ([CH3])", "bond_dissociation_enthalpy_kcal_per_mol": 70.4}
{"bond": "C-H", "radicals_formed": "[CH2]C#CCC(O)=CP(C)C + hydrogen atom ([H])", "bond_dissociation_enthalpy_kcal_per_mol": 91.0}
{"bond": "C-H", "radicals_formed": "CC#C[CH]C(O)=CP(C)C + hydrogen atom ([H])", "bond_dissociation_enthalpy_kcal_per_mol": 80.7}
{"bond": "O-H", "radicals_formed": "CC#CCC([O])=CP(C)C + hydrogen atom ([H])", "bond_dissociation_enthalpy_kcal_per_mol": 81.7}
{"bond": "C-H", "radicals_formed": "CC#CCC(O)=[C]P(C)C + hydrogen atom ([H])", "bond_dissociation_enthalpy_kcal_per_mol": 106.0}
{"bond": "C-H", "radicals_formed": "[CH2]P(C)C=C(O)CC#CC + hydrogen atom ([H])", "bond_dissociation_enthalpy_kcal_per_mol": 97.7}

### trimethylsilylcyclohexane (C[Si](C)(C)C1CCCCC1)

{"bond": "C-Si", "radicals_formed": "methyl radical ([CH3]) + C[Si](C)C1CCCCC1", "bond_dissociation_enthalpy_kcal_per_mol": 92.7}
{"bond": "C-Si", "radicals_formed": "C[Si](C)C + [CH]1CCCCC1", "bond_dissociation_enthalpy_kcal_per_mol": 87.2}
{"bond": "C-H", "radicals_formed": "[CH2][Si](C)(C)C1CCCCC1 + hydrogen atom ([H])", "bond_dissociation_enthalpy_kcal_per_mol": 101.1}
{"bond": "C-H", "radicals_formed": "C[Si](C)(C)[C]1CCCCC1 + hydrogen atom ([H])", "bond_dissociation_enthalpy_kcal_per_mol": 94.3}
{"bond": "C-H", "radicals_formed": "C[Si](C)(C)C1[CH]CCCC1 + hydrogen atom ([H])", "bond_dissociation_enthalpy_kcal_per_mol": 98.0}
{"bond": "C-H", "radicals_formed": "C[Si](C)(C)C1C[CH]CCC1 + hydrogen atom ([H])", "bond_dissociation_enthalpy_kcal_per_mol": 99.0}
{"bond": "C-H", "radicals_formed": "C[Si](C)(C)C1CC[CH]CC1 + hydrogen atom ([H])", "bond_dissociation_enthalpy_kcal_per_mol": 98.9}